**Computed reaction enthalpies from bond strengths (isolated molecules, 298.15 K, bond dissociation enthalpies in kJ/mol, from a machine-learned potential, ±2 kJ/mol)**

CN=CC[N+](=O)[O-] + O (water) → O=[N+]([O-])CC=NO + C (methane): ΔH 114 kJ/mol
  broken: N-C in CN=CC[N+](=O)[O-] 322, O-H in O (water) 496
  formed: N-O in O=[N+]([O-])CC=NO 266, C-H in C (methane) 438

CN=CCc1ccc(C#N)cc1 + O (water) → N#Cc1ccc(CO)cc1 + C=NC: ΔH 77 kJ/mol
  broken: C-C in CN=CCc1ccc(C#N)cc1 322, O-H in O (water) 496
  formed: C-O in N#Cc1ccc(CO)cc1 335, C-H in C=NC 406

CN=CCc1ccc(Cl)cc1 + CCl (chloromethane) → C (methane) + ClCN=CCc1ccc(Cl)cc1: ΔH -16 kJ/mol
  broken: H-C in CN=CCc1ccc(Cl)cc1 373, C-Cl in CCl (chloromethane) 350
  formed: H-C in C (methane) 438, C-Cl in ClCN=CCc1ccc(Cl)cc1 301

CN=CCc1ccc(F)cc1 + O (water) → CO (methanol) + N=CCc1ccc(F)cc1: ΔH 48 kJ/mol
  broken: C-N in CN=CCc1ccc(F)cc1 313, O-H in O (water) 496
  formed: C-O in CO (methanol) 384, N-H in N=CCc1ccc(F)cc1 377

CN=CCc1ccncc1 + C (methane) → CC (ethane) + N=CCc1ccncc1: ΔH -3 kJ/mol
  broken: C-N in CN=CCc1ccncc1 314, C-H in C (methane) 438
  formed: C-C in CC (ethane) 377, N-H in N=CCc1ccncc1 378